Octopus cut from diamond, C45H54, heated, 1.5 ps at each temperature, calculated

| temperature (K) | bonds left from before heating | pieces | outcome |
| --- | --- | --- | --- |
| 300 | 100% | 1 | holds its shape |
| 700 | 100% | 1 | holds its shape |
| 1100 | 100% | 1 | holds its shape |
| 1600 | 100% | 1 | holds its shape |
| 2200 | 100% | 1 | holds its shape |